Bond lengths and angles, computed (gas phase, atoms numbered as in the SMILES, hydrogens last)

O=C(O)C[C@@H]1C=CCCC1

bond	length (Å)
O1=C2	1.203
C2-O3	1.350
C2-C4	1.504
C4-C5	1.524
C5-C6	1.505
C6=C7	1.335
C7-C8	1.501
C8-C9	1.524
C9-C10	1.523
C10-C5	1.527

angle	value (degrees)
O1-C2-O3	122.3
O1-C2-C4	126.1
O3-C2-C4	111.5
C2-C4-C5	113.2
C4-C5-C6	109.8
C4-C5-C10	111.6
C6-C5-C10	110.8
C5-C6-C7	123.9
C6-C7-C8	123.3
C7-C8-C9	111.4
C8-C9-C10	110.5
C9-C10-C5	110.8

O=C(O)C[C@@H]1C=CCC[C@@H]1C(=O)O

bond	length (Å)
O1=C2	1.204
C2-O3	1.345
C2-C4	1.504
C4-C5	1.531
C5-C6	1.505
C6=C7	1.334
C7-C8	1.500
C8-C9	1.523
C9-C10	1.527
C10-C11	1.504
C11=O12	1.207
C11-O13	1.343
C10-C5	1.544

angle	value (degrees)
O1-C2-O3	122.7
O1-C2-C4	125.8
O3-C2-C4	111.5
C2-C4-C5	113.7
C4-C5-C6	109.7
C4-C5-C10	114.3
C6-C5-C10	109.3
C5-C6-C7	124.5
C6-C7-C8	123.4
C7-C8-C9	111.7
C8-C9-C10	109.8
C9-C10-C11	110.8
C9-C10-C5	110.7
C11-C10-C5	111.2

O=C(O)C[C@@H]1C=CCC[C@H]1C(=O)O

bond	length (Å)
O1=C2	1.203
C2-O3	1.350
C2-C4	1.503
C4-C5	1.526
C5-C6	1.506
C6=C7	1.334
C7-C8	1.500
C8-C9	1.522
C9-C10	1.534
C10-C11	1.507
C11=O12	1.204
C11-O13	1.351
C10-C5	1.526

angle	value (degrees)
O1-C2-O3	122.4
O1-C2-C4	126.3
O3-C2-C4	111.3
C2-C4-C5	113.3
C4-C5-C6	110.9
C4-C5-C10	110.4
C6-C5-C10	110.4
C5-C6-C7	124.2
C6-C7-C8	123.4
C7-C8-C9	111.4
C8-C9-C10	110.1
C9-C10-C11	109.5
C9-C10-C5	110.8
C11-C10-C5	111.7